Computed forces (kcal/mol/Å, ±0.2) and positions (Å), distorted molecules. Atoms in the order of the SMILES, hydrogens last

NCNC(=O)Nc1ccc([N+](=O)[O-])cc1

Energy above the relaxed shape: 12.2 kcal/mol

| atom | Fx (kcal/mol/Å) | Fy (kcal/mol/Å) | Fz (kcal/mol/Å) | x (Å) | y (Å) | z (Å) |
| --- | --- | --- | --- | --- | --- | --- |
| N1 | -10.4 | -3.8 | 6.5 | 1.447 | -1.381 | 2.957 |
| C2 | 19.3 | -11.9 | -57.2 | 0.067 | -1.134 | 3.459 |
| N3 | 14.3 | 16.1 | -18.7 | -0.863 | -1.778 | 2.551 |
| C4 | -70.8 | -28.4 | 1.0 | -1.166 | -1.243 | 1.292 |
| O5 | 44.2 | 6.6 | 23.4 | -2.280 | -1.451 | 0.758 |
| N6 | 73.1 | 20.1 | -3.6 | -0.181 | -0.532 | 0.755 |
| C7 | 27.2 | 6.4 | 13.5 | -0.157 | 0.118 | -0.496 |
| C8 | 26.5 | 24.1 | -40.7 | -1.274 | 0.238 | -1.302 |
| C9 | -18.3 | -25.4 | 54.3 | -1.141 | 0.902 | -2.559 |
| C10 | -24.8 | 17.4 | -57.0 | 0.068 | 1.455 | -2.865 |
| N11 | 13.6 | 11.2 | -37.0 | 0.162 | 2.157 | -4.166 |
| O12 | 34.0 | -2.1 | 30.7 | -0.852 | 2.227 | -4.897 |
| O13 | -41.9 | -14.2 | 14.3 | 1.287 | 2.609 | -4.499 |
| C14 | 33.2 | -14.0 | 58.2 | 1.179 | 1.367 | -2.108 |
| C15 | -45.4 | -3.7 | -29.4 | 1.095 | 0.705 | -0.871 |
| H16 | -6.1 | 17.9 | 1.2 | 1.667 | -2.388 | 2.993 |
| H17 | 6.7 | -1.2 | -0.7 | 2.080 | -0.896 | 3.578 |
| H18 | 0.8 | 14.7 | -0.3 | -0.088 | -0.074 | 3.515 |
| H19 | -8.5 | -18.7 | 48.2 | -0.094 | -1.565 | 4.382 |
| H20 | -19.1 | -9.2 | 8.9 | -1.668 | -2.169 | 2.962 |
| H21 | -39.5 | 2.9 | -15.6 | 0.769 | -0.635 | 1.237 |
| H22 | -25.5 | -11.8 | 4.1 | -2.179 | -0.171 | -0.973 |
| H23 | -0.6 | 5.1 | -9.0 | -2.007 | 0.962 | -3.184 |
| H24 | 1.4 | 2.9 | -6.3 | 2.112 | 1.813 | -2.393 |
| H25 | 16.5 | -1.0 | 10.9 | 1.931 | 0.618 | -0.230 |

Bond to hydrogen, length, relaxed length, force on H away from its neighbour:
N1–H16 1.031 1.012 -18.7
N1–H17 1.011 1.011 3.2
C2–H18 1.073 1.094 14.4
C2–H19 1.031 1.091 52.3
N3–H20 0.985 1.005 23.0
N6–H21 1.070 1.015 -42.4
C8–H22 1.046 1.075 28.0
C9–H23 1.070 1.079 6.0
C14–H24 1.073 1.078 4.1
C15–H25 1.057 1.082 19.7

O=C(O)c1cc(-c2ccccc2)on1

Energy above the relaxed shape: 6.9 kcal/mol

| atom | Fx (kcal/mol/Å) | Fy (kcal/mol/Å) | Fz (kcal/mol/Å) | x (Å) | y (Å) | z (Å) |
| --- | --- | --- | --- | --- | --- | --- |
| O1 | 3.8 | 4.4 | 2.5 | -3.203 | -1.893 | 2.846 |
| C2 | -18.8 | -10.2 | 11.7 | -2.294 | -1.202 | 3.224 |
| O3 | 18.0 | 5.2 | -4.2 | -2.108 | -0.899 | 4.520 |
| C4 | 26.5 | 22.5 | 2.6 | -1.315 | -0.627 | 2.307 |
| C5 | -27.8 | -31.4 | -5.2 | -1.276 | -0.735 | 0.900 |
| C6 | 54.3 | 34.7 | -33.5 | -0.166 | -0.076 | 0.563 |
| C7 | -65.0 | -26.1 | 35.0 | 0.541 | 0.259 | -0.749 |
| C8 | 31.8 | 13.8 | 23.2 | 1.629 | 1.074 | -0.770 |
| C9 | 9.9 | -3.7 | -33.7 | 2.246 | 1.362 | -1.965 |
| C10 | -20.8 | 1.3 | 3.5 | 1.759 | 0.842 | -3.167 |
| C11 | -3.3 | -12.9 | -29.8 | 0.575 | 0.081 | -3.123 |
| C12 | 12.4 | -3.0 | 8.2 | -0.055 | -0.211 | -1.927 |
| O13 | -9.3 | -2.0 | 6.8 | 0.437 | 0.444 | 1.665 |
| N14 | -15.5 | -18.7 | -26.0 | -0.309 | 0.107 | 2.792 |
| H15 | -16.2 | -5.1 | 3.5 | -1.250 | -0.421 | 4.575 |
| H16 | 9.5 | 13.1 | 12.9 | -1.944 | -1.327 | 0.259 |
| H17 | -7.2 | -2.9 | -9.1 | 2.069 | 1.442 | 0.163 |
| H18 | 3.3 | 6.2 | 6.3 | 3.150 | 1.940 | -2.017 |
| H19 | 0.2 | -3.3 | 13.3 | 2.199 | 1.077 | -4.141 |
| H20 | 8.0 | 11.6 | 17.5 | 0.162 | -0.351 | -4.061 |
| H21 | 6.1 | 6.5 | -5.5 | -0.937 | -0.850 | -1.857 |

Bond to hydrogen, length, relaxed length, force on H away from its neighbour:
O3–H15 0.984 0.967 -16.4
C5–H16 1.099 1.074 -20.4
C8–H17 1.095 1.080 -11.6
C9–H18 1.074 1.080 5.8
C10–H19 1.094 1.079 -12.5
C11–H20 1.112 1.081 -22.2
C12–H21 1.091 1.081 -9.1